Computed reaction energies (gas phase, 298.15 K, ±0.4 to 0.9 kcal/mol)

{"reaction": "NC(=O)CC(N)Cc1ccccc1 + C (methane) ⇌ CC(N)=O (acetamide) + CC(N)Cc1ccccc1", "type": "exchange of groups with methane", "reaction_enthalpy_kcal_per_mol": 4.8, "gibbs_energy_of_reaction_kcal_per_mol": 0.5}
{"reaction": "NC(=O)CC(N)Cc1ccccc1 + O[N+](=O)[O-] (nitric acid) ⇌ NC(=O)CC(N)Cc1cccc([N+](=O)[O-])c1 + O (water)", "type": "nitration of the aromatic ring with nitric acid", "reaction_enthalpy_kcal_per_mol": -29.8, "gibbs_energy_of_reaction_kcal_per_mol": -28.2}
{"reaction": "NC(=O)CC(N)Cc1ccccc1 + ClCl (chlorine) ⇌ NC(=O)CC(N)C(Cl)c1ccccc1 + Cl (hydrogen chloride)", "type": "chlorination of a saturated carbon", "reaction_enthalpy_kcal_per_mol": -29.7, "gibbs_energy_of_reaction_kcal_per_mol": -29.0}
{"reaction": "NC(=O)CC(N)Cc1ccccc1 + ClCl (chlorine) ⇌ NC(=O)C(Cl)C(N)Cc1ccccc1 + Cl (hydrogen chloride)", "type": "chlorination of a saturated carbon", "reaction_enthalpy_kcal_per_mol": -28.6, "gibbs_energy_of_reaction_kcal_per_mol": -28.2}
{"reaction": "NC(=O)CC(N)Cc1ccccc1 + O (water) ⇌ N (ammonia) + NC(CC(=O)O)Cc1ccccc1", "type": "hydrolysis of the C(=O)-N bond", "reaction_enthalpy_kcal_per_mol": 1.3, "gibbs_energy_of_reaction_kcal_per_mol": 1.6}
{"reaction": "NC(=O)CC(N)Cc1ccccc1 + O[N+](=O)[O-] (nitric acid) ⇌ NC(=O)CC(N)Cc1ccccc1[N+](=O)[O-] + O (water)", "type": "nitration of the aromatic ring with nitric acid", "reaction_enthalpy_kcal_per_mol": -28.7, "gibbs_energy_of_reaction_kcal_per_mol": -26.6}
{"reaction": "NC(=O)CC(N)Cc1ccccc1 + ClCl (chlorine) ⇌ NC(=O)CC(N)Cc1ccccc1Cl + Cl (hydrogen chloride)", "type": "chlorination of the aromatic ring", "reaction_enthalpy_kcal_per_mol": -30.3, "gibbs_energy_of_reaction_kcal_per_mol": -29.3}
{"reaction": "NC(=O)CC(N)Cc1ccccc1 + C (methane) ⇌ CCc1ccccc1 (ethylbenzene) + NCCC(N)=O", "type": "exchange of groups with methane", "reaction_enthalpy_kcal_per_mol": 7.0, "gibbs_energy_of_reaction_kcal_per_mol": 3.8}
{"reaction": "NC(CBr)CBr + C (methane) ⇌ CBr (bromomethane) + CC(N)CBr", "type": "exchange of groups with methane", "reaction_enthalpy_kcal_per_mol": 4.0, "gibbs_energy_of_reaction_kcal_per_mol": 2.4}
{"reaction": "NC(CBr)CBr + ClCl (chlorine) ⇌ NC(CBr)C(Cl)Br + Cl (hydrogen chloride)", "type": "chlorination of a saturated carbon", "reaction_enthalpy_kcal_per_mol": -26.6, "gibbs_energy_of_reaction_kcal_per_mol": -26.0}
{"reaction": "NC(CBr)CBr + N (ammonia) ⇌ NCC(N)CBr + Br (hydrogen bromide)", "type": "exchange of bromine for amino", "reaction_enthalpy_kcal_per_mol": 4.9, "gibbs_energy_of_reaction_kcal_per_mol": 5.2}
{"reaction": "NC(CBr)CBr + ClCl (chlorine) ⇌ NC(Cl)(CBr)CBr + Cl (hydrogen chloride)", "type": "chlorination of a saturated carbon", "reaction_enthalpy_kcal_per_mol": -32.1, "gibbs_energy_of_reaction_kcal_per_mol": -31.2}
{"reaction": "NC(CBr)CBr + C (methane) ⇌ CCBr (bromoethane) + NCCBr", "type": "exchange of groups with methane", "reaction_enthalpy_kcal_per_mol": 5.8, "gibbs_energy_of_reaction_kcal_per_mol": 3.2}
{"reaction": "NC(CBr)CBr + Cl (hydrogen chloride) ⇌ NC(CCl)CBr + Br (hydrogen bromide)", "type": "exchange of bromine for chlorine", "reaction_enthalpy_kcal_per_mol": 2.2, "gibbs_energy_of_reaction_kcal_per_mol": 2.1}
{"reaction": "NC(CBr)CBr ⇌ C=C(N)CBr + Br (hydrogen bromide)", "type": "loss of hydrogen bromide", "reaction_enthalpy_kcal_per_mol": 11.3, "gibbs_energy_of_reaction_kcal_per_mol": 0.4}